Enthalpies of homolysis of NC1CCCC([N+](=O)[O-])C1, calculated (isolated molecules, 298.15 K, ±0.5 kcal/mol)

bond: radicals formed; enthalpy of homolysis (kcal/mol)
C-N: NC1C[CH]CCC1 + O=[N+][O-]; 62.8
C-N: [NH2] + O=[N+]([O-])C1C[CH]CCC1; 86.5
C-H: N[C]1CCCC([N+](=O)[O-])C1 + [H]; 91.0
C-H: NC1CCC[C]([N+](=O)[O-])C1 + [H]; 94.2
C-H: NC1C[CH]CC([N+](=O)[O-])C1 + [H]; 99.3
C-H: NC1CC[CH]C([N+](=O)[O-])C1 + [H]; 99.8
C-H: NC1[CH]CCC([N+](=O)[O-])C1 + [H]; 100.5
C-H: NC1[CH]C([N+](=O)[O-])CCC1 + [H]; 100.5
N-H: [NH]C1CCCC([N+](=O)[O-])C1 + [H]; 101.2